**Calculated geometry (isolated molecules, Å, at the energy minimum)**

C[C@H]1CO[C@@H](C2CC2)C1, C8H14O

23
C8H14O
C 2.989 -0.329 0.148
C 1.715 0.029 -0.593
C 0.808 -1.159 -0.874
O -0.489 -0.623 -1.108
C -0.574 0.696 -0.549
C -1.785 0.815 0.336
C -2.177 -0.332 1.218
C -3.026 0.034 0.028
C 0.749 0.922 0.177
H 3.600 -1.025 -0.426
H 2.753 -0.797 1.105
H 3.590 0.557 0.346
H 1.960 0.509 -1.544
H 1.102 -1.739 -1.747
H 0.787 -1.826 -0.002
H -0.669 1.400 -1.384
H -1.927 1.809 0.741
H -1.595 -1.238 1.132
H -2.554 -0.111 2.204
H -2.982 -0.634 -0.818
H -3.981 0.505 0.209
H 1.041 1.971 0.193
H 0.666 0.568 1.208

Rotational constants (GHz): 3.850, 0.999, 0.943

C[C@H]1CO[C@H](C=O)C1, C6H10O2

18
C6H10O2
C 0.931 1.994 0.423
C 0.553 0.604 -0.049
C 1.043 -0.512 0.861
O 0.218 -1.644 0.585
C -0.986 -1.201 -0.042
C -1.032 -1.807 -1.433
O -1.646 -1.329 -2.355
C -0.948 0.320 -0.060
H 2.013 2.118 0.465
H 0.533 2.756 -0.246
H 0.531 2.179 1.421
H 0.948 0.432 -1.053
H 2.078 -0.799 0.685
H 0.930 -0.222 1.912
H -1.842 -1.594 0.513
H -0.450 -2.738 -1.542
H -1.409 0.724 0.844
H -1.466 0.718 -0.929

Rotational constants (GHz): 3.691, 1.505, 1.220

C[C@H]1CO[C@@H](C=O)C1, C6H10O2

18
C6H10O2
C 1.840 0.972 -0.923
C 0.543 0.188 -0.855
C 0.700 -1.220 -0.301
O -0.590 -1.604 0.177
C -1.408 -0.451 0.339
C -1.987 -0.440 1.730
O -3.044 0.068 2.009
C -0.493 0.754 0.112
H 2.300 1.034 0.064
H 2.553 0.498 -1.597
H 1.666 1.986 -1.279
H 0.093 0.122 -1.848
H 1.018 -1.948 -1.045
H 1.417 -1.225 0.527
H -2.227 -0.471 -0.383
H -1.346 -0.916 2.494
H -0.001 1.037 1.047
H -1.035 1.616 -0.267

Rotational constants (GHz): 4.689, 1.260, 1.073

C[C@H]1CO[C@H](CO)C1, C6H12O2

20
C6H12O2
C -0.049 -2.544 0.160
C -0.208 -1.042 0.291
C 0.817 -0.381 1.196
O 0.798 0.999 0.854
C 0.377 1.141 -0.515
C -0.807 2.085 -0.523
O -0.509 3.289 0.149
C 0.023 -0.262 -1.005
H 0.941 -2.792 -0.228
H -0.168 -3.041 1.123
H -0.790 -2.959 -0.522
H -1.204 -0.807 0.675
H 0.591 -0.469 2.257
H 1.813 -0.802 1.011
H 1.200 1.588 -1.077
H -1.667 1.583 -0.065
H -1.068 2.345 -1.549
H -0.098 3.033 0.980
H -0.848 -0.260 -1.660
H 0.858 -0.703 -1.552

Rotational constants (GHz): 4.754, 1.243, 1.103

C[C@H]1CO[C@@H](CO)C1, C6H12O2

20
C6H12O2
C 1.529 -0.000 -2.004
C 0.564 0.603 -1.002
C -0.879 0.154 -1.199
O -1.525 0.286 0.068
C -0.543 0.503 1.094
C -0.918 -0.373 2.271
O -1.003 -1.732 1.897
C 0.794 0.186 0.446
H 1.268 0.276 -3.026
H 2.548 0.337 -1.819
H 1.517 -1.089 -1.935
H 0.600 1.694 -1.065
H -1.421 0.753 -1.930
H -0.908 -0.894 -1.514
H -0.583 1.553 1.402
H -0.155 -0.298 3.045
H -1.867 -0.026 2.689
H -1.619 -1.758 1.159
H 1.620 0.713 0.922
H 0.982 -0.888 0.501

Rotational constants (GHz): 3.930, 1.345, 1.249

C[C@H]1CO[C@H](Cc2ccccc2)C1, C12H16O

29
C12H16O
C 0.398 2.624 1.588
C 0.080 1.199 1.178
C 0.123 0.197 2.320
O -0.621 -0.927 1.874
C -1.627 -0.494 0.951
C -1.575 -1.397 -0.282
C -0.314 -1.241 -1.083
C -0.291 -0.452 -2.233
C 0.891 -0.250 -2.940
C 2.070 -0.843 -2.506
C 2.058 -1.643 -1.367
C 0.876 -1.840 -0.662
C -1.349 0.991 0.679
H -0.294 2.963 2.361
H 0.313 3.303 0.741
H 1.411 2.708 1.982
H 0.777 0.867 0.405
H 1.126 -0.144 2.569
H -0.338 0.628 3.219
H -2.605 -0.623 1.423
H -2.442 -1.172 -0.905
H -1.676 -2.428 0.062
H -1.208 0.006 -2.581
H 0.888 0.364 -3.830
H 2.990 -0.691 -3.053
H 2.970 -2.115 -1.028
H 0.869 -2.452 0.229
H -1.469 1.249 -0.372
H -2.031 1.614 1.261

Rotational constants (GHz): 1.257, 0.602, 0.547